**Geometry and vibrations of C=C(C)/C=C/C(=C)P(C)C, C9H15P (computed, isolated molecules, Å, at the energy minimum)**

Frequencies (harmonic, cm-1): 51, 58, 94, 128, 185, 190, 207, 214, 221, 243, 268, 279, 354, 414, 460, 473, 540, 569, 645, 682, 698, 732, 732, 832, 862, 881, 888, 908, 913, 924, 968, 988, 993, 1010, 1044, 1068, 1256, 1292, 1314, 1328, 1331, 1351, 1413, 1434, 1451, 1466, 1472, 1478, 1485, 1490, 1505, 1617, 1653, 1679, 3028, 3031, 3035, 3097, 3116, 3118, 3129, 3132, 3135, 3136, 3141, 3145, 3149, 3236, 3237
Zero-point energy: 560 kJ/mol
Entropy at 298.15 K (vibrations below 60 cm^-1 counted as 60): 463.1 J/(mol K)
Rotational constants (GHz): 2.195, 0.561, 0.483

25
C=C(C)/C=C/C(=C)P(C)C
C 1.607 -2.041 0.084
C -0.660 3.493 -0.968
C -1.873 -1.218 1.206
H -1.313 -1.632 2.045
H -1.003 0.918 -0.842
C 0.287 2.633 -0.560
H -1.636 3.142 -1.272
H -1.881 -0.133 1.286
H 1.871 0.537 0.143
H 2.617 -1.667 0.207
H -2.033 -3.927 -0.099
C 0.588 -1.186 -0.111
H -2.903 -1.572 1.250
P -1.137 -1.725 -0.404
H -0.543 -3.764 0.848
C 0.866 0.251 -0.149
C 1.647 3.107 -0.139
H 1.714 4.189 -0.211
H 2.424 2.670 -0.769
H -0.474 4.557 -1.009
C -1.019 -3.528 -0.104
H 1.476 -3.112 0.112
C -0.007 1.205 -0.522
H 1.861 2.815 0.890
H -0.475 -4.012 -0.913